# Proton affinities (computed, isolated molecules, 298.15 K, from a machine-learned potential, ±2 kJ/mol)

## O=C(O)C1CCC(Cc2ccccc2)CC1

ion formed: atom | proton affinity (kJ/mol)
OC(=[OH+])C1CCC(Cc2ccccc2)CC1: O | 827.7

## O=CC1CCC(Cc2ccccc2)CC1

[OH+]=CC1CCC(Cc2ccccc2)CC1: O | 820.2

## O=CC1CCC(S)CC1

O=CC1CCC([SH2+])CC1: S | 809.2
[OH+]=CC1CCC(S)CC1: O | 797.3

## O=CC1CCC(c2ccccc2)CC1

[OH+]=CC1CCC(c2ccccc2)CC1: O | 812.2